Calculated conformers (isolated molecules, atoms numbered as in the SMILES, hydrogens last, from a machine-learned potential, ±0.004 eV)

O=C(CCl)Nc1cccc([N+](=O)[O-])c1:

{"conformer": "1", "shape": "O1-C2-C3-Cl4 178°; O1-C2-N5-C6 -1°; C2-N5-C6-C7 1°; C9-C10-N11-O12 -180°", "delta_e_ev": 0.000}
{"conformer": "2", "shape": "O1-C2-C3-Cl4 84°; O1-C2-N5-C6 177°; C2-N5-C6-C7 47°; C9-C10-N11-O12 -2°", "delta_e_ev": 0.285}

O=C(CF)Nc1cccc(-c2ccccc2)c1:

{"conformer": "1", "shape": "O1-C2-C3-F4 179°; O1-C2-N5-C6 -1°; C2-N5-C6-C7 -176°; C9-C10-C11-C12 143°", "delta_e_ev": 0.000}
{"conformer": "2", "shape": "O1-C2-C3-F4 179°; O1-C2-N5-C6 0°; C2-N5-C6-C7 2°; C9-C10-C11-C12 40°", "delta_e_ev": 0.006}
{"conformer": "3", "shape": "O1-C2-C3-F4 -3°; O1-C2-N5-C6 0°; C2-N5-C6-C7 177°; C9-C10-C11-C12 -142°", "delta_e_ev": 0.250}
{"conformer": "4", "shape": "O1-C2-C3-F4 10°; O1-C2-N5-C6 4°; C2-N5-C6-C7 -2°; C9-C10-C11-C12 39°", "delta_e_ev": 0.254}

O=C(CF)Nc1cccc(C(=O)O)c1:

{"conformer": "1", "shape": "O1-C2-C3-F4 -180°; O1-C2-N5-C6 0°; C2-N5-C6-C7 -1°; C9-C10-C11-O12 -180°; C10-C11-O13-H21 -180°", "delta_e_ev": 0.000}
{"conformer": "2", "shape": "O1-C2-C3-F4 180°; O1-C2-N5-C6 0°; C2-N5-C6-C7 0°; C9-C10-C11-O12 1°; C10-C11-O13-H21 -180°", "delta_e_ev": 0.010}
{"conformer": "3", "shape": "O1-C2-C3-F4 -180°; O1-C2-N5-C6 0°; C2-N5-C6-C7 179°; C9-C10-C11-O12 1°; C10-C11-O13-H21 -180°", "delta_e_ev": 0.031}
{"conformer": "4", "shape": "O1-C2-C3-F4 180°; O1-C2-N5-C6 0°; C2-N5-C6-C7 -179°; C9-C10-C11-O12 179°; C10-C11-O13-H21 180°", "delta_e_ev": 0.050}
{"conformer": "5", "shape": "O1-C2-C3-F4 -179°; O1-C2-N5-C6 1°; C2-N5-C6-C7 174°; C9-C10-C11-O12 15°; C10-C11-O13-H21 4°", "delta_e_ev": 0.237}

O=C(CF)Nc1cccc(C2CC2)c1:

{"conformer": "1", "shape": "O1-C2-C3-F4 179°; O1-C2-N5-C6 1°; C2-N5-C6-C7 -1°; C9-C10-C11-C12 -33°", "delta_e_ev": 0.000}
{"conformer": "2", "shape": "O1-C2-C3-F4 180°; O1-C2-N5-C6 0°; C2-N5-C6-C7 0°; C9-C10-C11-C12 -144°", "delta_e_ev": 0.004}
{"conformer": "3", "shape": "O1-C2-C3-F4 179°; O1-C2-N5-C6 0°; C2-N5-C6-C7 0°; C9-C10-C11-C12 127°", "delta_e_ev": 0.041}
{"conformer": "4", "shape": "O1-C2-C3-F4 180°; O1-C2-N5-C6 0°; C2-N5-C6-C7 -180°; C9-C10-C11-C12 -126°", "delta_e_ev": 0.043}

O=C(CF)Nc1cccc(CO)c1:

{"conformer": "1", "shape": "O1-C2-C3-F4 -180°; O1-C2-N5-C6 0°; C2-N5-C6-C7 -2°; C9-C10-C11-O12 144°; C10-C11-O12-H22 -60°", "delta_e_ev": 0.000}
{"conformer": "2", "shape": "O1-C2-C3-F4 179°; O1-C2-N5-C6 1°; C2-N5-C6-C7 177°; C9-C10-C11-O12 -37°; C10-C11-O12-H22 -60°", "delta_e_ev": 0.003}
{"conformer": "3", "shape": "O1-C2-C3-F4 -180°; O1-C2-N5-C6 0°; C2-N5-C6-C7 -2°; C9-C10-C11-O12 167°; C10-C11-O12-H22 174°", "delta_e_ev": 0.027}
{"conformer": "4", "shape": "O1-C2-C3-F4 -180°; O1-C2-N5-C6 1°; C2-N5-C6-C7 180°; C9-C10-C11-O12 -17°; C10-C11-O12-H22 174°", "delta_e_ev": 0.035}
{"conformer": "5", "shape": "O1-C2-C3-F4 180°; O1-C2-N5-C6 0°; C2-N5-C6-C7 -2°; C9-C10-C11-O12 23°; C10-C11-O12-H22 -172°", "delta_e_ev": 0.059}

O=C(CF)Nc1cccc(Cl)c1:

{"conformer": "1", "shape": "O1-C2-C3-F4 180°; O1-C2-N5-C6 0°; C2-N5-C6-C7 0°", "delta_e_ev": 0.000}
{"conformer": "2", "shape": "O1-C2-C3-F4 -180°; O1-C2-N5-C6 1°; C2-N5-C6-C7 180°", "delta_e_ev": 0.001}
{"conformer": "3", "shape": "O1-C2-C3-F4 0°; O1-C2-N5-C6 1°; C2-N5-C6-C7 -1°", "delta_e_ev": 0.248}
{"conformer": "4", "shape": "O1-C2-C3-F4 1°; O1-C2-N5-C6 1°; C2-N5-C6-C7 179°", "delta_e_ev": 0.254}